# Bond strengths (computed, isolated molecules, 298.15 K, from a machine-learned potential, ±0.5 kcal/mol)

## CN(C)c1cc(S)ccc1C(F)(F)F

bond: radicals formed, bond dissociation enthalpy (kcal/mol)
- C-N: [CH3] (methyl radical) + C[N]c1cc(S)ccc1C(F)(F)F, 69.2
- C-N: C[N]C + FC(F)(F)c1[c]cc(S)cc1, 92.3
- C-S: CN(C)c1c[c]ccc1C(F)(F)F + [SH] (sulfanyl radical), 87.6
- C-C: CN(C)c1[c]ccc(S)c1 + F[C](F)F, 105.8
- C-F: CN(C)c1cc(S)ccc1[C](F)F + [F] (fluorine atom), 118.4
- C-H: [CH2]N(C)c1cc(S)ccc1C(F)(F)F + [H] (hydrogen atom), 91.5
- C-H: CN(C)c1[c]c(S)ccc1C(F)(F)F + [H] (hydrogen atom), 112.9
- S-H: CN(C)c1cc([S])ccc1C(F)(F)F + [H] (hydrogen atom), 81.8
- C-H: CN(C)c1cc(S)[c]cc1C(F)(F)F + [H] (hydrogen atom), 113.7
- C-H: CN(C)c1cc(S)c[c]c1C(F)(F)F + [H] (hydrogen atom), 113.6

## NC(=O)c1cc[nH]c1

- C-N: [NH2] (amino radical) + O=[C]c1cc[nH]c1, 97.2
- C-C: N[C]=O + [c]1cc[nH]c1, 109.1
- N-H: [NH]C(=O)c1cc[nH]c1 + [H] (hydrogen atom), 109.9
- C-H: NC(=O)c1[c]c[nH]c1 + [H] (hydrogen atom), 118.7
- C-H: NC(=O)c1c[c][nH]c1 + [H] (hydrogen atom), 119.9
- N-H: NC(=O)C1=C[N]C=C1 + [H] (hydrogen atom), 96.9
- C-H: NC(=O)c1[c][nH]cc1 + [H] (hydrogen atom), 119.9

## CC(C)CCN=O

- C-C: [CH3] (methyl radical) + C[CH]CCN=O, 88.2
- C-C: C[CH]C (isopropyl radical) + [CH2]CN=O, 86.4
- C-C: [CH2]C(C)C + [CH2]N=O, 60.0
- C-N: [CH2]CC(C)C + [N]=O, 40.2
- C-H: [CH2]C(C)CCN=O + [H] (hydrogen atom), 101.9
- C-H: C[C](C)CCN=O + [H] (hydrogen atom), 96.8
- C-H: CC(C)[CH]CN=O + [H] (hydrogen atom), 97.6
- C-H: CC(C)C[CH]N=O + [H] (hydrogen atom), 69.2